Bonds broken and formed, computed (gas phase, 298.15 K, bond dissociation enthalpies in kcal/mol, machine-learned potential, ±0.5 kcal/mol)

N#CCC(N)CC(=O)O + C (methane) -> CC(N)CC(=O)O + CC#N (acetonitrile); broken C-C in N#CCC(N)CC(=O)O 76.7, C-H in C (methane) 104.7; formed C-C in CC(N)CC(=O)O 83.5, C-H in CC#N (acetonitrile) 96.3; ΔH 181.4 - 179.8 = 1.6 kcal/mol